**Conformers, calculated (gas phase, atoms numbered as in the SMILES, hydrogens last, machine-learned potential, ±0.004 eV)**

CO[C@@]1(P(C)C)[C@@H]2[C@H]1CCC[C@@H]2S(N)(=O)=O:

{"conformer": "1", "shape": "C1-O2-C3-P4 60°; O2-C3-P4-C5 -104°; C11-C12-S13-N14 -54°; C12-S13-N14-H35 -48°; hydrogen bond N14-H···O2 2.06 Å", "relative_energy_ev": 0.000}
{"conformer": "2", "shape": "C1-O2-C3-P4 60°; O2-C3-P4-C5 174°; C11-C12-S13-N14 -50°; C12-S13-N14-H35 165°; hydrogen bond N14-H···O2 2.13 Å", "relative_energy_ev": 0.031}
{"conformer": "3", "shape": "C1-O2-C3-P4 60°; O2-C3-P4-C5 -177°; C11-C12-S13-N14 64°; C12-S13-N14-H35 115°", "relative_energy_ev": 0.086}
{"conformer": "4", "shape": "C1-O2-C3-P4 -49°; O2-C3-P4-C5 -161°; C11-C12-S13-N14 68°; C12-S13-N14-H35 113°", "relative_energy_ev": 0.099}
{"conformer": "5", "shape": "C1-O2-C3-P4 -59°; O2-C3-P4-C5 68°; C11-C12-S13-N14 72°; C12-S13-N14-H35 109°", "relative_energy_ev": 0.109}

CO[C@@]1(P(C)C)C[C@H]1Cl:

{"conformer": "1", "shape": "C1-O2-C3-P4 67°; O2-C3-P4-C5 81°", "relative_energy_ev": 0.000}
{"conformer": "2", "shape": "C1-O2-C3-P4 -110°; O2-C3-P4-C5 -49°", "relative_energy_ev": 0.000}
{"conformer": "3", "shape": "C1-O2-C3-P4 -77°; O2-C3-P4-C5 178°", "relative_energy_ev": 0.016}
{"conformer": "4", "shape": "C1-O2-C3-P4 71°; O2-C3-P4-C5 -66°", "relative_energy_ev": 0.021}